Bond dissociation enthalpy by substituent (calculated, gas phase, 298.15 K, from a machine-learned potential, ±0.02 eV)

substituent: molecule, product, bond dissociation enthalpy (eV)
- methoxymethyl: COCCc1cccc(CN)c1, COCCc1c[c]cc(CN)c1 + [H], 4.874
- amino: NCc1cccc(CN)c1, NCc1c[c]cc(CN)c1 + [H], 4.866
- 2-hydroxyethyl: NCc1cccc(CCCO)c1, NCc1c[c]cc(CCCO)c1 + [H], 4.868
- H: Cc1cccc(CN)c1, Cc1c[c]cc(CN)c1 + [H], 4.871
- methyl: CCc1cccc(CN)c1, CCc1c[c]cc(CN)c1 + [H], 4.871
- hydroxymethyl: NCc1cccc(CCO)c1, NCc1c[c]cc(CCO)c1 + [H], 4.869
- carbamoyl: NCc1cccc(CC(N)=O)c1, NCc1c[c]cc(CC(N)=O)c1 + [H], 4.878
- phenyl: NCc1cccc(Cc2ccccc2)c1, NCc1c[c]cc(Cc2ccccc2)c1 + [H], 4.870